# Weakest bonds, computed (gas phase, 298.15 K, ±1.8 kJ/mol)

molecule: weakest bond | bond dissociation enthalpy (kJ/mol)
- C=CCCCOO: O-O | 182.9